Distorted molecules: computed positions (Å), displacements from the relaxed shape (Å), forces (eV/Å, ±0.009) and work on the way back, half of force times distance (eV); atoms in the order of the SMILES, hydrogens last

CC(C)/C(O)=C/C(=O)CC(C)(C)C

atom x y z dx dy dz Fx Fy Fz work
C1 -1.12 -1.34 4.05 0.01 -0.01 0.01 -0.43 -0.30 -1.19 0.01
C2 -1.59 -0.70 2.75 0.01 -0.02 0.01 -0.43 0.67 -0.72 0.01
C3 -2.58 0.46 3.01 -0.01 -0.01 -0.01 1.76 0.43 1.80 0.02
C4 -0.45 -0.20 1.92 -0.02 -0.01 -0.03 1.10 1.78 3.43 0.07
O5 0.28 0.74 2.60 -0.01 0.01 0.02 0.05 -0.61 -1.60 0.02
C6 -0.06 -0.66 0.74 0.04 -0.02 0.03 -1.58 -2.21 -3.02 0.05
C7 1.06 -0.14 0.00 -0.01 0.00 -0.03 0.94 0.96 0.89 0.02
O8 1.76 0.74 0.54 -0.04 0.02 -0.01 0.15 -0.01 -0.31 0.00
C9 1.43 -0.62 -1.36 0.04 0.04 -0.01 -0.93 -1.63 -0.41 0.05
C10 1.00 0.31 -2.53 0.00 0.01 -0.04 -0.08 0.64 1.74 0.03
C11 -0.51 0.65 -2.42 -0.02 0.00 -0.01 2.17 1.54 0.20 0.02
C12 1.86 1.60 -2.47 0.03 0.02 -0.03 -1.14 -0.65 1.60 0.05
C13 1.28 -0.41 -3.79 0.01 0.01 0.02 -0.37 -0.90 -0.80 0.01
H14 -0.45 -2.16 3.84 0.00 0.00 0.00 0.37 -0.38 -0.10 0.00
H15 -1.97 -1.73 4.56 0.02 -0.01 -0.03 -0.61 -0.28 0.51 0.01
H16 -0.63 -0.64 4.65 -0.01 -0.03 -0.01 0.66 0.95 0.84 0.02
H17 -2.13 -1.41 2.14 -0.02 0.02 0.02 -0.06 -0.43 -0.08 0.00
H18 -3.39 0.10 3.60 0.04 0.00 0.02 -0.82 -0.33 0.20 0.01
H19 -2.91 0.92 2.12 0.01 -0.01 0.02 -0.54 0.38 -1.19 0.02
H20 -2.10 1.26 3.63 -0.03 0.02 0.01 -0.18 -0.72 -0.58 0.01
H21 1.05 0.98 1.95 0.01 0.02 -0.01 -0.96 -0.36 0.66 0.01
H22 -0.74 -1.42 0.25 -0.03 -0.03 0.01 1.05 0.92 0.64 0.03
H23 2.50 -0.84 -1.42 0.03 -0.01 -0.03 -0.22 0.31 0.16 0.01
H24 0.90 -1.62 -1.49 0.02 -0.01 0.01 0.48 0.91 -0.11 0.00
H25 -0.78 1.28 -3.26 -0.01 0.00 0.00 -0.18 0.09 -0.07 0.00
H26 -1.06 -0.23 -2.45 0.04 0.02 -0.02 -1.16 -1.54 0.00 0.04
H27 -0.68 1.19 -1.48 0.04 -0.01 0.02 -0.19 -0.09 -0.19 0.01
H28 1.67 2.16 -1.53 -0.01 0.04 -0.02 0.25 -0.45 -0.46 0.01
H29 1.54 2.22 -3.26 -0.02 -0.01 0.01 -0.04 0.90 -1.22 0.01
H30 2.91 1.36 -2.52 0.01 0.01 0.00 0.41 0.02 -0.15 0.00
H31 2.31 -0.70 -3.88 -0.01 0.01 0.01 0.36 -0.11 -0.04 0.00
H32 0.65 -1.31 -3.90 -0.02 0.02 -0.01 0.20 0.08 0.18 0.00
H33 1.02 0.21 -4.63 -0.01 -0.01 0.03 -0.02 0.45 -0.62 0.01

Sum of the work: 0.56 eV. Energy above the relaxed shape: 0.60 eV

Nc1ccc(C/C(O)=C/C(=O)O)cc1

atom x y z dx dy dz Fx Fy Fz work
N1 -2.95 -1.31 -2.67 -0.03 0.21 0.04 -0.60 -6.01 -1.71 0.66
C2 -2.16 -0.91 -1.66 0.07 0.06 -0.03 -0.04 -0.28 5.11 0.09
C3 -1.93 -1.73 -0.48 -0.11 0.04 0.08 0.10 -3.35 -3.11 0.20
C4 -1.18 -1.31 0.57 0.01 -0.10 0.03 -3.00 9.80 -8.08 0.63
C5 -0.88 0.09 0.48 0.07 -0.07 -0.13 0.20 3.08 3.07 0.30
C6 -0.31 0.82 1.68 -0.09 0.07 -0.11 3.66 -4.78 4.10 0.56
C7 1.22 0.83 1.71 -0.05 -0.02 0.08 3.63 0.99 -2.05 0.18
O8 1.96 1.36 2.73 0.11 0.00 0.01 -8.38 -0.76 2.87 0.45
C9 1.99 0.54 0.61 0.04 0.07 0.08 -3.12 -2.19 -2.82 0.25
C10 3.46 0.62 0.52 0.08 0.00 0.03 -6.38 -0.46 -0.30 0.26
O11 4.01 1.11 1.39 -0.06 0.04 -0.01 5.19 3.22 6.02 0.12
O12 3.98 0.25 -0.54 0.03 0.04 0.12 1.71 -2.54 -5.85 0.38
C13 -1.32 1.08 -0.51 0.04 0.13 -0.06 0.82 -9.54 4.40 0.74
C14 -2.00 0.43 -1.40 -0.01 0.03 0.16 -2.17 1.88 -8.65 0.65
H15 -2.73 -2.37 -2.90 0.00 0.12 -0.03 -1.01 2.48 1.17 -0.13
H16 -2.80 -0.99 -3.57 0.04 0.00 0.00 0.44 1.91 -1.47 -0.01
H17 -2.06 -2.91 -0.52 -0.05 -0.07 0.07 -0.22 2.44 -0.25 0.09
H18 -0.92 -1.95 1.17 -0.04 -0.10 -0.19 3.10 -6.07 7.20 0.44
H19 -0.49 1.79 2.01 0.10 0.03 0.01 -1.57 2.22 -0.19 0.05
H20 -0.39 0.20 2.75 0.02 0.03 0.06 -0.67 1.19 -2.53 0.06
H21 2.79 1.47 2.46 -0.02 0.08 -0.07 5.57 0.47 -1.93 -0.03
H22 1.35 0.11 -0.29 -0.08 0.05 0.03 1.75 0.88 1.69 0.02
H23 4.95 0.28 -0.64 0.05 -0.08 -0.08 -0.35 0.37 0.82 0.06
H24 -1.16 2.02 -0.54 0.02 0.00 -0.12 1.35 6.45 0.40 0.01
H25 -2.25 1.09 -2.39 0.05 0.05 -0.01 0.00 -1.39 2.10 0.05

Sum of the work: 6.06 eV. Energy above the relaxed shape: 6.06 eV